Bonds broken and formed (computed, isolated molecules, 298.15 K, bond dissociation enthalpies in kJ/mol, ±2 kJ/mol):

CCc1cnccc1Cl + ClCl → ClCc1cnccc1Cl + CCl; broken C-C in CCc1cnccc1Cl 326.9, Cl-Cl in ClCl 242.0; formed C-Cl in ClCc1cnccc1Cl 296.1, C-Cl in CCl 349.7; ΔH 568.9 - 645.8 = -76.9 kJ/mol